Geometry, computed (isolated molecules, Å, at the energy minimum)

**C=C(C)C1=C[C@@H]1Cc1ccccc1, C13H14**

Rotational constants (GHz): 1.478, 0.490, 0.411

27
C13H14
H -1.05 -3.50 2.60
H -0.43 -2.15 3.57
C -1.49 1.51 -2.99
C -0.24 -2.78 2.70
H 2.73 -0.42 2.83
C 1.09 1.44 0.47
C -0.10 -1.94 1.46
H -1.64 1.45 0.40
C 0.18 1.51 -0.73
H 0.53 1.70 1.37
H -0.79 -1.40 -0.45
H 2.29 -0.26 -0.21
C 2.04 -0.47 2.01
C 1.69 0.06 0.65
H 0.33 1.57 -4.13
C 0.99 -1.00 1.44
H 0.69 -3.33 2.89
H -1.74 -2.74 0.41
H 1.80 1.57 -2.15
H 1.89 2.18 0.36
C 0.72 1.55 -2.02
C -0.92 -2.04 0.41
H -2.13 1.52 -3.86
H -3.11 1.47 -1.58
C -1.20 1.48 -0.59
C -2.03 1.49 -1.71
C -0.10 1.54 -3.14

**C=C(C)C1=C[C@@H]1F, C6H7F**

Rotational constants (GHz): 5.158, 1.756, 1.412

14
C6H7F
C 1.30 1.27 -1.08
F 2.28 1.88 -0.30
C -0.91 -1.58 0.58
H 0.93 2.00 -1.79
H -1.21 -1.99 -0.38
H 1.94 -0.94 -1.88
C -0.55 -0.13 0.45
H -0.85 1.87 1.02
H -1.94 0.63 1.85
C 0.50 0.20 -0.48
C 1.42 -0.17 -1.34
H -0.04 -2.16 0.91
C -1.15 0.84 1.14
H -1.71 -1.73 1.30

**C=C(C)C1=C[C@@H]1P(C)C, C8H13P**

Rotational constants (GHz): 2.736, 0.767, 0.642

22
C8H13P
C -1.20 0.01 0.15
H -3.01 -0.49 3.02
C -2.87 -0.54 1.94
H -2.20 -0.49 -1.85
H 2.56 1.28 -0.40
C 1.82 -0.29 -2.74
C -0.62 0.45 2.44
C -0.11 0.34 -0.84
H 1.88 0.79 -2.86
H 1.09 -0.68 -3.45
C 2.59 0.23 -0.12
C -1.52 -0.01 1.56
H 0.34 0.82 2.11
H 2.42 0.14 0.95
H 3.59 -0.16 -0.33
H 0.08 1.39 -1.05
H -0.83 0.45 3.50
P 1.34 -0.76 -1.03
H 2.79 -0.73 -2.99
H -2.97 -1.58 1.62
H -3.66 0.03 1.45
C -1.51 -0.19 -1.09